Computed enthalpies of isomers (gas phase, 298.15 K)

**C9H12O2S (±0.2 kcal/mol)**

isomer	ΔH relative to the lowest isomer listed (kcal/mol)
CC#C[C@H]1CC[C@@H]([S@](C)=O)C1=O	0.9
CC#C[C@H]1CC[C@H]([S@](C)=O)C1=O	0.2
CC#C[C@H]1CC[C@@H]([S@@](C)=O)C1=O	0.0
CC#C[C@H]1CC[C@H]([S@@](C)=O)C1=O	0.0

**C11H17N (±0.2 kcal/mol)**

isomer	ΔH relative to the lowest isomer listed (kcal/mol)
C=C[C@H](N/C=C\C(=C)C)C(=C)C	1.5
C=C[C@H](N/C=C/C(=C)C)C(=C)C	0.0

**C12H20N4O4 (±0.3 kcal/mol)**

isomer	ΔH relative to the lowest isomer listed (kcal/mol)
CCN(C)C[C@]1(O)C[C@H](CO)[C@H]1OC(=O)c1nc[nH]n1	3.8
CCN(C)C[C@]1(O)C[C@H](CO)[C@@H]1OC(=O)c1nc[nH]n1	2.7
CCN(C)C[C@]1(O)C[C@@H](CO)[C@H]1OC(=O)c1nc[nH]n1	0.9
CCN(C)C[C@]1(O)C[C@@H](CO)[C@@H]1OC(=O)c1nc[nH]n1	0.0

**C8H10O5 (±0.6 kcal/mol)**

isomer	ΔH relative to the lowest isomer listed (kcal/mol)
O=C(O)CCC(=O)C(=O)C[C@H]1CO1	30.9
COC(=O)/C=C/C(=O)CC(=O)OC	18.8
C=CCC(=O)OC(=O)CC(=O)OC	11.7
CC(=O)OCC(=O)/C=C/CC(=O)O	5.0
COC(=O)[C@H]1C[C@@H](C(C)=O)C(=O)O1	0.3
CC(=O)CCC(=O)/C=C(\O)C(=O)O	0.0